## Calculated reaction enthalpies from bond strengths (isolated molecules, 298.15 K, bond dissociation enthalpies in kcal/mol, ±0.5 kcal/mol)

Cc1cnccc1[N+](=O)[O-] + C -> C[N+](=O)[O-] + Cc1cccnc1; broken N-C in Cc1cnccc1[N+](=O)[O-] 69.0, C-H in C 104.7; formed N-C in C[N+](=O)[O-] 60.5, C-H in Cc1cccnc1 111.6; ΔH 173.7 - 172.1 = 1.6 kcal/mol